Reaction energies, calculated (isolated molecules, 298.15 K, ±0.4 to 0.8 kcal/mol)

reaction: type; reaction enthalpy (kcal/mol); Gibbs energy of reaction (kcal/mol)
- C#Cc1oc(C(=O)O)cc1Br + CO ⇌ C#Cc1oc(C(=O)OC)cc1Br + O: esterification with methanol; -5.3; -4.1
- C#Cc1oc(C(=O)O)cc1Br + Cl ⇌ C#Cc1oc(C(=O)O)cc1Cl + Br: exchange of bromine for chlorine; 1.5; 1.5
- C#Cc1oc(C(=O)O)cc1Br + ClCl ⇌ C#Cc1oc(C(=O)O)c(Cl)c1Br + Cl: chlorination of the aromatic ring; -23.8; -23.3
- C#Cc1oc(C(=O)O)cc1Br + O[N+](=O)[O-] ⇌ C#Cc1oc(C(=O)O)c([N+](=O)[O-])c1Br + O: nitration of the aromatic ring with nitric acid; -16.7; -15.6
- C#Cc1oc(C(=O)O)cc1Br + [H][H] ⇌ C=Cc1oc(C(=O)O)cc1Br: hydrogenation of the C#C bond to C=C; -45.9; -36.9
- C#Cc1oc(C(=O)O)cc1Br + CN ⇌ C#Cc1oc(C(=O)NC)cc1Br + O: condensation of the acid with methylamine; -9.9; -9.5
- C#Cc1oc(C(=O)O)cc1Br ⇌ C#Cc1occc1Br + O=C=O: loss of carbon dioxide; -6.3; -16.8
- C#Cc1oc(C(=O)O)cc1Br + C ⇌ C#Cc1oc(C)cc1Br + O=CO: exchange of groups with methane; 4.4; 2.1
- C=CO + Cl ⇌ OCCCl: addition of hydrogen chloride to the C=C bond; -11.3; -0.9
- C=CO + Cl ⇌ CC(O)Cl: addition of hydrogen chloride to the C=C bond; -16.8; -6.5
- C=CO + BrBr ⇌ OC(Br)CBr: addition of bromine to the C=C bond; -26.8; -15.8
- C=CO + C=CC=C ⇌ OC1CC=CCC1: Diels-Alder reaction with 1,3-butadiene; -37.3; -22.9
- C=CO + Br ⇌ OCCBr: addition of hydrogen bromide to the C=C bond; -13.5; -3.1
- C=CO + O ⇌ CC(O)O: addition of water to the C=C bond; -16.9; -5.9
- C=CO + Br ⇌ CC(O)Br: addition of hydrogen bromide to the C=C bond; -18.0; -7.7
- C=CO + O ⇌ OCCO: addition of water to the C=C bond; -5.3; 5.4
- FC1CCCC(Br)C1 + Cl ⇌ FC1CCCC(Cl)C1 + Br: exchange of bromine for chlorine; 1.8; 1.8
- FC1CCCC(Br)C1 + ClCl ⇌ FC1CCCC(Cl)(Br)C1 + Cl: chlorination of a saturated carbon; -27.4; -26.5
- FC1CCCC(Br)C1 ⇌ FC1CC=CCC1 + Br: loss of hydrogen bromide; 17.9; 6.9
- FC1CCCC(Br)C1 ⇌ FC1C=CCCC1 + Br: loss of hydrogen bromide; 19.1; 8.0
- FC1CCCC(Br)C1 + N ⇌ NC1CCCC(F)C1 + Br: exchange of bromine for amino; 5.2; 5.8
- FC1CCCC(Br)C1 + ClCl ⇌ FC1CC(Br)CCC1Cl + Cl: chlorination of a saturated carbon; -28.9; -28.3